Calculated conformers (isolated molecules, atoms numbered as in the SMILES, hydrogens last, ±0.4 kJ/mol)

**C=C[C@H]1[C@H](C(=O)N[C@@H]2C[C@@H]3CCNC[C@@H]32)NC[C@]2(OC)SCC[C@@H]12**

conformer: shape | relative energy (kJ/mol)
1: C1-C2-C3-C4 118°; C3-C4-C5-O6 25°; C4-C5-N7-C8 -180°; C5-N7-C8-C9 -114°; C17-C18-O19-C20 -65°; hydrogen bond N7-H···N16 2.13 Å | 0.00
2: C1-C2-C3-C4 116°; C3-C4-C5-O6 -71°; C4-C5-N7-C8 -179°; C5-N7-C8-C9 170°; C17-C18-O19-C20 -70° | 2.59
3: C1-C2-C3-C4 5°; C3-C4-C5-O6 -128°; C4-C5-N7-C8 176°; C5-N7-C8-C9 -166°; C17-C18-O19-C20 -53° | 10.52
4: C1-C2-C3-C4 -7°; C3-C4-C5-O6 -146°; C4-C5-N7-C8 175°; C5-N7-C8-C9 -102°; C17-C18-O19-C20 -72° | 13.19

**C=C[C@H]1[C@@H](C(=O)N[C@H]2C[C@H]3CCNC[C@H]32)NC[C@]2(OC)SCC[C@H]12**

1: C1-C2-C3-C4 91°; C3-C4-C5-O6 175°; C4-C5-N7-C8 179°; C5-N7-C8-C9 94°; C17-C18-O19-C20 -60°; hydrogen bond N7-H···N13 2.12 Å | 0.00
2: C1-C2-C3-C4 108°; C3-C4-C5-O6 -44°; C4-C5-N7-C8 177°; C5-N7-C8-C9 -178°; C17-C18-O19-C20 178° | 11.63
3: C1-C2-C3-C4 119°; C3-C4-C5-O6 -84°; C4-C5-N7-C8 179°; C5-N7-C8-C9 178°; C17-C18-O19-C20 -68° | 12.15
4: C1-C2-C3-C4 1°; C3-C4-C5-O6 -10°; C4-C5-N7-C8 -175°; C5-N7-C8-C9 64°; C17-C18-O19-C20 -59° | 20.17
5: C1-C2-C3-C4 0°; C3-C4-C5-O6 -10°; C4-C5-N7-C8 -171°; C5-N7-C8-C9 61°; C17-C18-O19-C20 -59° | 20.20

**C=C[C@@H]1[C@H](C(=O)N[C@H]2C[C@@H]3CCNC[C@@H]32)NC[C@@]2(OC)SCC[C@H]12**

1: C1-C2-C3-C4 -116°; C3-C4-C5-O6 74°; C4-C5-N7-C8 168°; C5-N7-C8-C9 164°; C17-C18-O19-C20 57° | 0.00
2: C1-C2-C3-C4 -124°; C3-C4-C5-O6 -96°; C4-C5-N7-C8 -176°; C5-N7-C8-C9 71°; C17-C18-O19-C20 62° | 1.56
3: C1-C2-C3-C4 -103°; C3-C4-C5-O6 42°; C4-C5-N7-C8 -177°; C5-N7-C8-C9 133°; C17-C18-O19-C20 65°; hydrogen bond N7-H···N16 2.15 Å | 3.84
4: C1-C2-C3-C4 -17°; C3-C4-C5-O6 38°; C4-C5-N7-C8 -179°; C5-N7-C8-C9 -177°; C17-C18-O19-C20 64° | 6.89
5: C1-C2-C3-C4 -123°; C3-C4-C5-O6 -98°; C4-C5-N7-C8 -169°; C5-N7-C8-C9 106°; C17-C18-O19-C20 63° | 9.21

**C=C[C@H]1[C@H](C(=O)O)[C@]1(CC(=O)c1ccccc1)Sc1cnno1**

1: C1-C2-C3-C4 22°; C3-C4-C5-O6 33°; C4-C5-O7-H29 7°; C4-C8-C9-C10 -69°; C8-C9-C10-O11 8°; hydrogen bond O7-H···O11 1.91 Å | 0.00
2: C1-C2-C3-C4 28°; C3-C4-C5-O6 -18°; C4-C5-O7-H29 179°; C4-C8-C9-C10 161°; C8-C9-C10-O11 -66° | 0.61
3: C1-C2-C3-C4 144°; C3-C4-C5-O6 -20°; C4-C5-O7-H29 180°; C4-C8-C9-C10 145°; C8-C9-C10-O11 -2° | 1.15
4: C1-C2-C3-C4 143°; C3-C4-C5-O6 -20°; C4-C5-O7-H29 180°; C4-C8-C9-C10 144°; C8-C9-C10-O11 -4° | 3.29
5: C1-C2-C3-C4 20°; C3-C4-C5-O6 -6°; C4-C5-O7-H29 -180°; C4-C8-C9-C10 146°; C8-C9-C10-O11 -10° | 8.83

**C=C[C@H]1[C@H](C(=O)O)[C@@]1(CC(=O)c1ccccc1)Sc1cnno1**

1: C1-C2-C3-C4 150°; C3-C4-C5-O6 -28°; C4-C5-O7-H29 179°; C4-C8-C9-C10 70°; C8-C9-C10-O11 -5° | 0.00
2: C1-C2-C3-C4 141°; C3-C4-C5-O6 -27°; C4-C5-O7-H29 179°; C4-C8-C9-C10 68°; C8-C9-C10-O11 -8° | 0.50
3: C1-C2-C3-C4 15°; C3-C4-C5-O6 -28°; C4-C5-O7-H29 179°; C4-C8-C9-C10 71°; C8-C9-C10-O11 -8° | 3.25
4: C1-C2-C3-C4 18°; C3-C4-C5-O6 -28°; C4-C5-O7-H29 179°; C4-C8-C9-C10 69°; C8-C9-C10-O11 -5° | 3.26

**C=C[C@H]1[C@@H](C(=O)O)[C@]1(CC(=O)c1ccccc1)Sc1cnno1**

1: C1-C2-C3-C4 153°; C3-C4-C5-O6 36°; C4-C5-O7-H29 -179°; C4-C8-C9-C10 -68°; C8-C9-C10-O11 4° | 0.00
2: C1-C2-C3-C4 151°; C3-C4-C5-O6 40°; C4-C5-O7-H29 178°; C4-C8-C9-C10 -110°; C8-C9-C10-O11 -110° | 13.92
3: C1-C2-C3-C4 168°; C3-C4-C5-O6 -58°; C4-C5-O7-H29 -7°; C4-C8-C9-C10 -95°; C8-C9-C10-O11 61°; hydrogen bond O7-H···O11 1.74 Å | 16.14
4: C1-C2-C3-C4 151°; C3-C4-C5-O6 37°; C4-C5-O7-H29 179°; C4-C8-C9-C10 155°; C8-C9-C10-O11 81° | 18.43
5: C1-C2-C3-C4 -135°; C3-C4-C5-O6 -138°; C4-C5-O7-H29 180°; C4-C8-C9-C10 -68°; C8-C9-C10-O11 2° | 21.02